Enthalpies of isomers, calculated (isolated molecules, 298.15 K)

C12H11Cl (±0.2 kcal/mol):

| isomer | ΔH relative to the lowest isomer listed (kcal/mol) |
| --- | --- |
| C=C/C=C/C(=C)c1ccc(Cl)cc1 | 0.0 |
| C=C/C=C\C(=C)c1ccc(Cl)cc1 | 2.3 |

C7H13NO4 (±0.2 kcal/mol):

| isomer | ΔH relative to the lowest isomer listed (kcal/mol) |
| --- | --- |
| CO[C@H]1CC[C@@H](OCC(=O)O)N1 | 0.0 |
| CO[C@H]1CC[C@H](OCC(=O)O)N1 | 1.0 |

C7H13NO2 (±0.5 kcal/mol):

| isomer | ΔH relative to the lowest isomer listed (kcal/mol) |
| --- | --- |
| CC(=O)[C@H]1CCC[C@H](O)N1 | 0.0 |
| CC[C@H]1CN(C=O)CCO1 | 4.2 |
| CC(=O)O/N=C/C(C)(C)C | 27.5 |
| C=CN1CCO[C@H](OC)C1 | 37.1 |
| CN(C)CC(=O)C[C@H]1CO1 | 45.8 |

C16H28N4S3 (±0.3 kcal/mol):

| isomer | ΔH relative to the lowest isomer listed (kcal/mol) |
| --- | --- |
| CC(C)[C@H]1C[C@H](SCn2ccnc2)[C@@H]2SCCC[C@H]2S[C@@H]1NN | 0.0 |
| CC(C)[C@H]1C[C@H](SCn2ccnc2)[C@H]2SCCC[C@@H]2S[C@@H]1NN | 2.2 |
| CC(C)[C@H]1C[C@@H](SCn2ccnc2)[C@H]2SCCC[C@H]2S[C@H]1NN | 3.6 |
| CC(C)[C@H]1C[C@H](SCn2ccnc2)[C@@H]2SCCC[C@@H]2S[C@@H]1NN | 6.4 |

C7H13ClO2Si (±0.2 kcal/mol):

| isomer | ΔH relative to the lowest isomer listed (kcal/mol) |
| --- | --- |
| C[Si](C)(C)[C@H](O)/C=C/C(=O)Cl | 0.0 |
| C[Si](C)(C)[C@H](O)/C=C\C(=O)Cl | 1.8 |

C10H18O2 (±0.2 kcal/mol):

| isomer | ΔH relative to the lowest isomer listed (kcal/mol) |
| --- | --- |
| C=C[C@H](CO)OC/C=C/C(C)C | 0.0 |
| C=C[C@H](CO)OC/C=C\C(C)C | 1.5 |

C10H16ClFN2O2 (±0.3 kcal/mol):

| isomer | ΔH relative to the lowest isomer listed (kcal/mol) |
| --- | --- |
| CC(=O)[C@]1(Cl)C[C@H](NC=O)CCC[C@@]1(N)F | 0.0 |
| CC(=O)[C@]1(Cl)C[C@H](NC=O)CCC[C@]1(N)F | 0.9 |
| CC(=O)[C@]1(Cl)C[C@@H](NC=O)CCC[C@]1(N)F | 1.9 |
| CC(=O)[C@]1(Cl)C[C@@H](NC=O)CCC[C@@]1(N)F | 2.1 |

C3H4F3NO2 (±0.19 kcal/mol):

| isomer | ΔH relative to the lowest isomer listed (kcal/mol) |
| --- | --- |
| OC/C(=N\O)C(F)(F)F | 0.0 |
| OC/C(=N/O)C(F)(F)F | 2.1 |